A distorted molecule, computed positions (Å), displacements from the relaxed shape (Å), forces (eV/Å, ±0.009) and work on the way back, half of force times distance (eV). Atoms in the order of the SMILES, hydrogens last

C/N=C(\[SiH3])C[C@@H]1CO1

atom x y z dx dy dz Fx Fy Fz work
C1 -0.703 2.444 -0.805 -0.070 0.021 -0.025 0.205 0.245 -1.054 -0.009
N2 0.436 1.635 -0.473 -0.013 0.135 0.023 -1.783 -4.950 1.793 0.302
C3 0.099 0.535 0.290 -0.161 -0.020 -0.054 6.829 4.504 -2.159 0.536
Si4 -1.302 0.317 1.282 0.047 0.138 -0.011 -2.172 -5.574 1.389 0.443
C5 1.353 -0.368 0.605 -0.067 0.020 0.031 0.472 3.078 -4.249 0.051
C6 1.011 -1.589 -0.046 -0.139 0.159 -0.029 13.523 -3.238 8.615 1.322
C7 0.487 -1.801 -1.195 0.043 0.104 0.090 -3.102 0.949 -8.823 0.414
O8 -0.134 -2.075 -0.011 0.092 0.086 0.029 -9.679 -2.118 1.461 0.515
H9 -1.641 2.291 -0.269 -0.064 0.099 0.008 -0.018 -0.292 -0.107 0.014
H10 -0.283 3.362 -0.515 0.037 -0.063 -0.023 -0.302 2.003 -0.005 0.069
H11 -0.851 2.447 -1.916 -0.047 0.013 -0.060 0.027 0.000 0.993 0.030
H12 -2.410 -0.212 0.441 0.022 0.014 0.061 0.042 0.063 0.104 -0.004
H13 -1.844 1.345 1.959 -0.059 -0.049 -0.058 -0.818 2.730 1.548 0.088
H14 -0.932 -0.899 2.356 0.136 -0.028 0.070 -0.467 1.816 -1.350 0.104
H15 2.380 -0.049 0.176 0.064 -0.086 0.057 -1.928 0.336 -0.277 0.084
H16 1.720 -0.527 1.518 0.124 -0.026 -0.128 -0.061 -0.499 4.367 0.277
H17 1.752 -2.539 0.269 -0.078 0.000 -0.009 -0.602 2.563 -0.518 -0.026
H18 0.237 -0.915 -1.742 0.133 0.104 0.067 -0.965 0.294 -0.347 0.061
H19 0.648 -2.623 -1.779 0.027 0.161 0.109 0.803 -1.908 -1.382 0.218

Sum of the work: 4.491 eV. Energy above the relaxed shape: 4.343 eV